Computed conformers of C=C[C@](F)(B(O)O)[C@](C)(CF)c1ncnc(/C=N\O)n1 (gas phase, atoms numbered as in the SMILES, hydrogens last, ±0.4 kJ/mol):

conformer: shape | relative energy (kJ/mol)
1: C1-C2-C3-F4 3°; C2-C3-B5-O6 -23°; C3-B5-O6-H24 -174°; C3-B5-O7-H25 177°; C2-C3-C8-C9 -50°; hydrogen bond O19-H···N20 1.76 Å | 0.0
2: C1-C2-C3-F4 1°; C2-C3-B5-O6 160°; C3-B5-O6-H24 -175°; C3-B5-O7-H25 178°; C2-C3-C8-C9 -53°; hydrogen bond O19-H···N20 1.76 Å | 9.1
3: C1-C2-C3-F4 155°; C2-C3-B5-O6 -41°; C3-B5-O6-H24 -170°; C3-B5-O7-H25 -5°; C2-C3-C8-C9 -42° | 10.2
4: C1-C2-C3-F4 172°; C2-C3-B5-O6 166°; C3-B5-O6-H24 -176°; C3-B5-O7-H25 -3°; C2-C3-C8-C9 -52° | 14.3